Geometry (computed, isolated molecules, Å, at the energy minimum):

O=C[C@H]1C[C@@H](C=O)C(=O)O1, C6H6O4:

16
C6H6O4
O 2.271 0.356 -2.593
C 1.140 0.207 -2.212
C 0.806 -0.523 -0.935
C 0.713 0.435 0.258
C -0.374 -0.207 1.098
C -1.269 0.751 1.854
O -1.052 1.933 1.920
C -1.192 -1.008 0.093
O -2.275 -1.483 0.247
O -0.499 -1.105 -1.069
H 0.273 0.630 -2.748
H 1.534 -1.316 -0.770
H 1.667 0.544 0.762
H 0.380 1.424 -0.061
H 0.021 -0.929 1.819
H -2.145 0.291 2.336

Rotational constants (GHz): 2.216, 0.948, 0.717

CC(C)c1c(C=O)ccc(O)c1/C=N\OC(F)F, C12H13F2NO3:

31
C12H13F2NO3
C -0.036 0.924 2.787
C 0.772 1.004 1.490
C 1.915 -0.015 1.466
C -0.133 0.987 0.267
C -0.540 2.204 -0.312
C -0.256 3.554 0.222
O 0.202 3.843 1.306
C -1.321 2.204 -1.474
C -1.721 1.033 -2.074
C -1.343 -0.182 -1.509
O -1.821 -1.288 -2.112
C -0.562 -0.213 -0.337
C -0.341 -1.494 0.361
N 0.099 -2.617 -0.061
O 0.494 -2.535 -1.425
C 0.871 -3.803 -1.822
F 1.627 -3.646 -2.907
F -0.217 -4.510 -2.181
H -0.564 -0.026 2.884
H -0.767 1.729 2.835
H 0.632 1.021 3.642
H 1.237 1.984 1.491
H 2.677 0.302 2.178
H 2.379 -0.071 0.481
H 1.608 -1.018 1.753
H -0.543 4.357 -0.481
H -1.611 3.153 -1.906
H -2.322 1.020 -2.970
H -1.218 -2.027 -1.966
H -0.596 -1.544 1.412
H 1.402 -4.332 -1.037

Rotational constants (GHz): 0.761, 0.244, 0.207

CO/C(CN)=N\Cc1ccc(C#N)cc1, C11H13N3O:

28
C11H13N3O
C 1.636 2.754 2.815
O 0.955 1.741 2.080
C 1.294 1.511 0.785
C 2.417 2.321 0.172
N 2.712 2.017 -1.211
N 0.683 0.632 0.109
C -0.380 -0.092 0.777
C -1.064 -1.076 -0.139
C -0.595 -1.343 -1.422
C -1.243 -2.267 -2.233
C -2.373 -2.934 -1.762
C -3.045 -3.887 -2.596
N -3.589 -4.658 -3.268
C -2.853 -2.671 -0.476
C -2.198 -1.749 0.322
H 1.194 2.740 3.805
H 2.701 2.544 2.893
H 1.486 3.736 2.370
H 3.321 2.173 0.766
H 2.173 3.381 0.254
H 2.910 1.028 -1.292
H 1.873 2.154 -1.761
H -1.126 0.601 1.175
H 0.017 -0.631 1.643
H 0.278 -0.818 -1.778
H -0.879 -2.473 -3.228
H -3.731 -3.188 -0.117
H -2.572 -1.544 1.317

Rotational constants (GHz): 1.687, 0.225, 0.200

C[C@H](C[P@](C)c1cnnc(C#N)c1)c1cccc2nc[nH]c12, C16H16N5P:

38
C16H16N5P
C 1.918 1.306 -2.509
C 1.175 1.569 -1.200
C 1.932 0.983 -0.001
P 1.163 1.410 1.628
C 2.448 0.686 2.727
C -0.116 0.095 1.778
C -1.433 0.444 2.087
N -2.433 -0.427 2.247
N -2.207 -1.720 2.078
C -0.968 -2.118 1.768
C -0.782 -3.532 1.566
N -0.547 -4.649 1.375
C 0.119 -1.259 1.627
C -0.254 1.087 -1.232
C -1.314 1.960 -1.020
C -2.652 1.530 -0.958
C -2.984 0.196 -1.098
C -1.944 -0.706 -1.327
N -2.003 -2.083 -1.483
C -0.764 -2.450 -1.649
N 0.126 -1.406 -1.602
C -0.614 -0.256 -1.403
H 2.924 1.725 -2.469
H 1.389 1.757 -3.346
H 2.015 0.240 -2.717
H 1.133 2.651 -1.053
H 2.940 1.405 0.031
H 2.049 -0.102 -0.096
H 3.334 1.318 2.684
H 2.727 -0.330 2.443
H 2.085 0.680 3.753
H -1.710 1.481 2.220
H 1.097 -1.664 1.400
H -1.094 3.011 -0.881
H -3.428 2.261 -0.781
H -4.004 -0.153 -1.024
H -0.432 -3.464 -1.796
H 1.112 -1.473 -1.769

Rotational constants (GHz): 0.353, 0.294, 0.242

C[C@H](C[P@@](C)c1cnnc(C#N)c1)c1cccc2nc[nH]c12, C16H16N5P:

38
C16H16N5P
C -1.061 3.153 0.698
C -1.007 1.644 0.950
C 0.054 1.329 2.016
P 0.266 -0.400 2.654
C -1.454 -1.025 2.691
C 0.941 -1.247 1.182
C 2.261 -0.968 0.798
N 2.898 -1.535 -0.222
N 2.273 -2.453 -0.953
C 1.022 -2.780 -0.624
C 0.392 -3.769 -1.461
N -0.167 -4.551 -2.105
C 0.306 -2.221 0.437
C -0.826 0.877 -0.336
C -1.824 0.040 -0.822
C -1.682 -0.713 -2.000
C -0.526 -0.649 -2.756
C 0.486 0.204 -2.313
N 1.724 0.453 -2.883
C 2.288 1.308 -2.080
N 1.509 1.648 -1.003
C 0.325 0.949 -1.129
H -1.853 3.394 -0.009
H -0.124 3.522 0.279
H -1.247 3.694 1.626
H -1.977 1.349 1.358
H -0.155 1.933 2.903
H 1.050 1.639 1.685
H -1.963 -0.966 1.730
H -1.448 -2.058 3.034
H -2.007 -0.439 3.425
H 2.854 -0.246 1.348
H -0.709 -2.539 0.626
H -2.749 -0.038 -0.262
H -2.492 -1.358 -2.312
H -0.396 -1.234 -3.655
H 3.273 1.725 -2.211
H 1.745 2.327 -0.305

Rotational constants (GHz): 0.368, 0.291, 0.244